## Calculated electron affinities of radicals (gas phase, 298.15 K, ±0.02 eV)

| radical | anion | electron affinity (eV) |
| --- | --- | --- |
| c1ncc([N]CC2CCSCC3CCCCCC3C2)o1 | c1ncc([N-]CC2CCSCC3CCCCCC3C2)o1 | 1.782 |
| COOCC(=O)O[CH]C=O | COOCC(=O)O[CH-]C=O | 2.047 |
| [O]Cc1ncccc1F | [O-]Cc1ncccc1F | 2.119 |
| [O]N=C(CC1CCC1)OC(F)(F)F | [O-]N=C(CC1CCC1)OC(F)(F)F | 2.176 |
| COC(=O)c1cccc([O])c1C1CC1 | COC(=O)c1cccc([O-])c1C1CC1 | 2.468 |
| [CH2]C(=O)c1cccc(C(=O)O)n1 | [CH2-]C(=O)c1cccc(C(=O)O)n1 | 2.592 |
| CC(=O)c1cccc(C([O])=O)n1 | CC(=O)c1cccc(C(=O)[O-])n1 | 3.830 |